Isomers (calculated, isolated molecules, 298.15 K):

C7H11ClOS (±0.8 kJ/mol):

| isomer | enthalpy above the lowest of these (kJ/mol) |
| --- | --- |
| C[S@](=O)[C@H]1C=CCC[C@H]1Cl | 8.6 |
| C[S@](=O)[C@@H]1C=CCC[C@H]1Cl | 0.0 |
| C[S@](=O)[C@H]1C=CCC[C@@H]1Cl | 4.0 |
| C[S@](=O)[C@@H]1C=CCC[C@@H]1Cl | 9.3 |

C12H10F3N3O2 (±1.3 kJ/mol):

| isomer | enthalpy above the lowest of these (kJ/mol) |
| --- | --- |
| N[C@H]1[C@@H](Oc2ccnc3ncccc23)[C@@H]1OC(F)(F)F | 0.4 |
| N[C@H]1[C@H](OC(F)(F)F)[C@@H]1Oc1ccnc2ncccc12 | 0.9 |
| N[C@@H]1[C@H](OC(F)(F)F)[C@@H]1Oc1ccnc2ncccc12 | 9.4 |
| N[C@H]1[C@H](Oc2ccnc3ncccc23)[C@H]1OC(F)(F)F | 0.0 |

C13H19N3OSi (±3 kJ/mol):

| isomer | enthalpy above the lowest of these (kJ/mol) |
| --- | --- |
| Cc1ccc([Si](C)(C)C)c(N(C)c2ncno2)c1 | 134.1 |
| CNc1nc(OC[Si](C)(C)C)nc2ccccc12 | 0.0 |

C16H13F3N2O2 (±1.4 kJ/mol):

| isomer | enthalpy above the lowest of these (kJ/mol) |
| --- | --- |
| FC(F)(F)Oc1ccccc1/C=N/[C@H]1OCCc2cccnc21 | 0.0 |
| FC(F)(F)Oc1ccccc1/C=N\[C@H]1OCCc2cccnc21 | 23.2 |

C12H22BrN3O3 (±1.2 kJ/mol):

| isomer | enthalpy above the lowest of these (kJ/mol) |
| --- | --- |
| CCO[C@H]1CCCC[C@]2(N(N)[C@@](C)(Br)C(N)=O)O[C@@H]12 | 120.4 |
| CCO[C@H]1CCCC[C@@]2(N(N)[C@](C)(Br)C(N)=O)O[C@@H]12 | 0.0 |
| CCO[C@H]1CCCC[C@]2(N(N)[C@@](C)(Br)C(N)=O)O[C@H]12 | 0.2 |

C14H11BrF2N4O2S (±1.4 kJ/mol):

| isomer | enthalpy above the lowest of these (kJ/mol) |
| --- | --- |
| COc1c(/N=C/Sc2cc(Br)nnn2)ccc2c1O[C@H](C(F)F)C2 | 1.8 |
| COc1c(/N=C\Sc2cc(Br)nnn2)ccc2c1O[C@H](C(F)F)C2 | 0.0 |

C14H16N6O3S (±1.4 kJ/mol):

| isomer | enthalpy above the lowest of these (kJ/mol) |
| --- | --- |
| CC(=O)[C@H]1[C@H](CCO)[C@@H]1NC(=O)c1cnncc1Nc1csnn1 | 0.0 |
| CC(=O)[C@H]1[C@@H](CCO)[C@@H]1NC(=O)c1cnncc1Nc1csnn1 | 11.9 |
| CC(=O)[C@H]1[C@H](CCO)[C@H]1NC(=O)c1cnncc1Nc1csnn1 | 11.6 |
| CC(=O)[C@H]1[C@@H](CCO)[C@H]1NC(=O)c1cnncc1Nc1csnn1 | 18.6 |

C4H8N4O2 (±1.9 kJ/mol):

| isomer | enthalpy above the lowest of these (kJ/mol) |
| --- | --- |
| NNCOc1oncc1N | 282.0 |
| Nc1n[nH]c([C@H](O)CO)n1 | 0.0 |
| CN(C)COc1nnno1 | 258.0 |
| OCCn1cnnc1NO | 220.6 |
| CCCN(O)c1nnno1 | 350.5 |
| OCCc1nn[nH]c1NO | 253.3 |